## Proton affinities, calculated (isolated molecules, 298.15 K, machine-learned potential, ±0.5 kcal/mol)

### CC(C)COC(=O)C(C)N

{"ion_formed": "CC(C)COC(=O)C(C)[NH3+]", "atom": "N", "proton_affinity_kcal_per_mol": 221.3}
{"ion_formed": "CC(C)COC(=[OH+])C(C)N", "atom": "O", "proton_affinity_kcal_per_mol": 213.8}

### O=[N+]([O-])c1ccnc([N+](=O)[O-])c1

{"ion_formed": "O=[N+]([O-])c1cc[nH+]c([N+](=O)[O-])c1", "atom": "N", "proton_affinity_kcal_per_mol": 196.6}

### CON1CCN(F)CC1

{"ion_formed": "CO[NH+]1CCN(F)CC1", "atom": "N", "proton_affinity_kcal_per_mol": 214.4}
{"ion_formed": "CON1CC[NH+](F)CC1", "atom": "N", "proton_affinity_kcal_per_mol": 209.6}
{"ion_formed": "C[OH+]N1CCN(F)CC1", "atom": "O", "proton_affinity_kcal_per_mol": 188.3}

### COC1CCC(=O)C(C)C1

{"ion_formed": "COC1CCC(=[OH+])C(C)C1", "atom": "O", "proton_affinity_kcal_per_mol": 203.7}
{"ion_formed": "C[OH+]C1CCC(=O)C(C)C1", "atom": "O", "proton_affinity_kcal_per_mol": 192.1}

### CC(=O)CC(C)C(=O)NCN(C)C

{"ion_formed": "CC(=O)CC(C)C(=O)NC[NH+](C)C", "atom": "N", "proton_affinity_kcal_per_mol": 240.2}

### O=C(O)CNc1cccc(C(=O)O)c1

{"ion_formed": "O=C(O)C[NH2+]c1cccc(C(=O)O)c1", "atom": "N", "proton_affinity_kcal_per_mol": 213.6}
{"ion_formed": "O=C(O)CNc1cccc(C(O)=[OH+])c1", "atom": "O", "proton_affinity_kcal_per_mol": 203.1}
{"ion_formed": "O=C(O)c1cccc(NCC(O)=[OH+])c1", "atom": "O", "proton_affinity_kcal_per_mol": 199.6}

### CN(CC=NO)C1CS1

{"ion_formed": "C[NH+](CC=NO)C1CS1", "atom": "N", "proton_affinity_kcal_per_mol": 223.0}
{"ion_formed": "CN(CC=[NH+]O)C1CS1", "atom": "N", "proton_affinity_kcal_per_mol": 214.3}